Conformers of C=CC[C@H](OC(F)(F)F)C(=O)O, computed (isolated molecules, atoms numbered as in the SMILES, hydrogens last, from a machine-learned potential, ±0.004 eV):

conformer: shape | energy above the lowest (eV)
- 1: C1-C2-C3-C4 116°; C2-C3-C4-O5 61°; C3-C4-O5-C6 146°; C4-O5-C6-F7 54°; C3-C4-C10-O11 -70° | 0.000
- 2: C1-C2-C3-C4 -118°; C2-C3-C4-O5 -66°; C3-C4-O5-C6 149°; C4-O5-C6-F7 172°; C3-C4-C10-O11 100° | 0.002
- 3: C1-C2-C3-C4 -118°; C2-C3-C4-O5 -65°; C3-C4-O5-C6 153°; C4-O5-C6-F7 53°; C3-C4-C10-O11 -84° | 0.003
- 4: C1-C2-C3-C4 -118°; C2-C3-C4-O5 178°; C3-C4-O5-C6 161°; C4-O5-C6-F7 176°; C3-C4-C10-O11 -104° | 0.021
- 5: C1-C2-C3-C4 -119°; C2-C3-C4-O5 61°; C3-C4-O5-C6 147°; C4-O5-C6-F7 53°; C3-C4-C10-O11 -71° | 0.036